Computed reaction enthalpies from bond strengths (isolated molecules, 298.15 K, bond dissociation enthalpies in kcal/mol, ±0.6 kcal/mol)

CCNC(=O)OCc1ccccc1 + hydrogen ([H][H]) → ethylamine (CCN) + O=COCc1ccccc1
Broken: N-C in CCNC(=O)OCc1ccccc1 101.7, H-H in hydrogen ([H][H]) 104.1
Formed: N-H in ethylamine (CCN) 99.5, C-H in O=COCc1ccccc1 98.7
ΔH = 205.8 - 198.2 = 7.6 kcal/mol